# Computed bond lengths and angles (isolated molecules, atoms numbered as in the SMILES, hydrogens last)

## F[C@H](CCl)Cc1ccc(Cl)cc1

| bond | length (Å) |
| --- | --- |
| F1-C2 | 1.395 |
| C2-C3 | 1.514 |
| C3-Cl4 | 1.781 |
| C2-C5 | 1.520 |
| C5-C6 | 1.504 |
| C6:C7 | 1.395 |
| C7:C8 | 1.389 |
| C8:C9 | 1.389 |
| C9-Cl10 | 1.732 |
| C9:C11 | 1.387 |
| C11:C12 | 1.391 |
| C12:C6 | 1.394 |
| C2-H13 | 1.090 |
| C3-H14 | 1.085 |
| C3-H15 | 1.086 |
| C5-H16 | 1.090 |
| C5-H17 | 1.090 |
| C7-H18 | 1.081 |
| C8-H19 | 1.080 |
| C11-H20 | 1.080 |
| C12-H21 | 1.082 |

| angle | value (degrees) |
| --- | --- |
| F1-C2-C3 | 105.7 |
| F1-C2-C5 | 108.9 |
| C3-C2-C5 | 115.2 |
| C2-C3-Cl4 | 110.1 |
| C2-C5-C6 | 113.7 |
| C5-C6-C7 | 120.8 |
| C5-C6-C12 | 120.6 |
| C7-C6-C12 | 118.6 |
| C6-C7-C8 | 121.0 |
| C7-C8-C9 | 119.2 |
| C8-C9-Cl10 | 119.4 |
| C8-C9-C11 | 121.0 |
| Cl10-C9-C11 | 119.5 |
| C9-C11-C12 | 119.0 |

## C#CC[C@H]1C(=O)NC(=O)[C@H]1P(C)C

| bond | length (Å) |
| --- | --- |
| C1#C2 | 1.205 |
| C2-C3 | 1.460 |
| C3-C4 | 1.525 |
| C4-C5 | 1.521 |
| C5=O6 | 1.205 |
| C5-N7 | 1.382 |
| N7-C8 | 1.389 |
| C8=O9 | 1.207 |
| C8-C10 | 1.510 |
| C10-P11 | 1.878 |
| P11-C12 | 1.840 |
| P11-C13 | 1.831 |
| C10-C4 | 1.541 |
| C1-H14 | 1.061 |
| C3-H15 | 1.090 |
| C3-H16 | 1.091 |
| C4-H17 | 1.094 |
| N7-H18 | 1.007 |
| C10-H19 | 1.089 |
| C12-H20 | 1.090 |
| C12-H21 | 1.091 |
| C12-H22 | 1.090 |
| C13-H23 | 1.090 |
| C13-H24 | 1.089 |
| C13-H25 | 1.088 |

| angle | value (degrees) |
| --- | --- |
| C1-C2-C3 | 177.9 |
| C2-C3-C4 | 111.3 |
| C3-C4-C5 | 112.4 |
| C3-C4-C10 | 119.0 |
| C5-C4-C10 | 103.9 |
| C4-C5-O6 | 127.7 |
| C4-C5-N7 | 106.6 |
| O6-C5-N7 | 125.7 |
| C5-N7-C8 | 114.1 |
| N7-C8-O9 | 124.2 |
| N7-C8-C10 | 107.1 |
| O9-C8-C10 | 128.6 |
| C8-C10-P11 | 111.3 |
| C8-C10-C4 | 103.6 |

## C#CC[C@H]1C(=O)NC(=O)[C@@H]1P(C)C

| bond | length (Å) |
| --- | --- |
| C1#C2 | 1.205 |
| C2-C3 | 1.462 |
| C3-C4 | 1.534 |
| C4-C5 | 1.522 |
| C5=O6 | 1.205 |
| C5-N7 | 1.379 |
| N7-C8 | 1.387 |
| C8=O9 | 1.207 |
| C8-C10 | 1.511 |
| C10-P11 | 1.866 |
| P11-C12 | 1.831 |
| P11-C13 | 1.838 |
| C10-C4 | 1.536 |
| C1-H14 | 1.062 |
| C3-H15 | 1.090 |
| C3-H16 | 1.090 |
| C4-H17 | 1.092 |
| N7-H18 | 1.007 |
| C10-H19 | 1.091 |
| C12-H20 | 1.088 |
| C12-H21 | 1.090 |
| C12-H22 | 1.089 |
| C13-H23 | 1.089 |
| C13-H24 | 1.090 |
| C13-H25 | 1.091 |

| angle | value (degrees) |
| --- | --- |
| C1-C2-C3 | 176.9 |
| C2-C3-C4 | 111.7 |
| C3-C4-C5 | 109.9 |
| C3-C4-C10 | 114.4 |
| C5-C4-C10 | 104.9 |
| C4-C5-O6 | 126.9 |
| C4-C5-N7 | 107.4 |
| O6-C5-N7 | 125.7 |
| C5-N7-C8 | 114.5 |
| N7-C8-O9 | 124.2 |
| N7-C8-C10 | 107.4 |
| O9-C8-C10 | 128.3 |
| C8-C10-P11 | 113.5 |
| C8-C10-C4 | 105.0 |

## CP(C)CC(=O)/C=C(/O)c1ccc(Cl)cc1

| bond | length (Å) |
| --- | --- |
| C1-P2 | 1.833 |
| P2-C3 | 1.837 |
| P2-C4 | 1.859 |
| C4-C5 | 1.511 |
| C5=O6 | 1.222 |
| C5-C7 | 1.473 |
| C7=C8 | 1.349 |
| C8-O9 | 1.360 |
| C8-C10 | 1.472 |
| C10:C11 | 1.393 |
| C11:C12 | 1.389 |
| C12:C13 | 1.388 |
| C13-Cl14 | 1.729 |
| C13:C15 | 1.391 |
| C15:C16 | 1.387 |
| C16:C10 | 1.397 |
| C1-H17 | 1.090 |
| C1-H18 | 1.091 |
| C1-H19 | 1.088 |
| C3-H20 | 1.090 |
| C3-H21 | 1.091 |
| C3-H22 | 1.090 |
| C4-H23 | 1.087 |
| C4-H24 | 1.093 |
| C7-H25 | 1.085 |
| O9-H26 | 0.962 |
| C11-H27 | 1.081 |
| C12-H28 | 1.080 |
| C15-H29 | 1.080 |
| C16-H30 | 1.080 |

| angle | value (degrees) |
| --- | --- |
| C1-P2-C3 | 99.8 |
| C1-P2-C4 | 99.8 |
| C3-P2-C4 | 97.3 |
| P2-C4-C5 | 112.2 |
| C4-C5-O6 | 119.1 |
| C4-C5-C7 | 122.3 |
| O6-C5-C7 | 118.4 |
| C5-C7-C8 | 130.1 |
| C7-C8-O9 | 121.4 |
| C7-C8-C10 | 127.6 |
| O9-C8-C10 | 110.9 |
| C8-C10-C11 | 120.5 |
| C8-C10-C16 | 120.0 |
| C11-C10-C16 | 119.5 |

## CP(C)CC(=O)/C=C(\O)c1ccc(Cl)cc1

| bond | length (Å) |
| --- | --- |
| C1-P2 | 1.838 |
| P2-C3 | 1.832 |
| P2-C4 | 1.867 |
| C4-C5 | 1.494 |
| C5=O6 | 1.245 |
| C5-C7 | 1.443 |
| C7=C8 | 1.367 |
| C8-O9 | 1.326 |
| C8-C10 | 1.472 |
| C10:C11 | 1.397 |
| C11:C12 | 1.386 |
| C12:C13 | 1.390 |
| C13-Cl14 | 1.728 |
| C13:C15 | 1.388 |
| C15:C16 | 1.388 |
| C16:C10 | 1.396 |
| C1-H17 | 1.090 |
| C1-H18 | 1.090 |
| C1-H19 | 1.090 |
| C3-H20 | 1.090 |
| C3-H21 | 1.089 |
| C3-H22 | 1.089 |
| C4-H23 | 1.090 |
| C4-H24 | 1.090 |
| C7-H25 | 1.077 |
| O9-H26 | 0.999 |
| C11-H27 | 1.080 |
| C12-H28 | 1.080 |
| C15-H29 | 1.080 |
| C16-H30 | 1.079 |

| angle | value (degrees) |
| --- | --- |
| C1-P2-C3 | 99.5 |
| C1-P2-C4 | 101.8 |
| C3-P2-C4 | 101.0 |
| P2-C4-C5 | 114.5 |
| C4-C5-O6 | 119.7 |
| C4-C5-C7 | 118.7 |
| O6-C5-C7 | 121.6 |
| C5-C7-C8 | 120.6 |
| C7-C8-O9 | 121.6 |
| C7-C8-C10 | 124.2 |
| O9-C8-C10 | 114.2 |
| C8-C10-C11 | 121.6 |
| C8-C10-C16 | 119.3 |
| C11-C10-C16 | 119.1 |